Proton affinities, calculated (gas phase, 298.15 K, ±0.02 eV)

Cc1cccc(C#N)c1

ion formed: atom, proton affinity (eV)
Cc1cccc(C#[NH+])c1: N, 8.500

Cc1cccc(CO)c1

Cc1cccc(C[OH2+])c1: O, 8.358

Cc1cccc(N)c1

Cc1cccc([NH3+])c1: N, 9.198

Cc1cccc(O)c1

Cc1cccc([OH2+])c1: O, 7.797

NCc1cccc(F)c1

[NH3+]Cc1cccc(F)c1: N, 9.419

NCc1cccc(N)c1

Nc1cccc(C[NH3+])c1: N, 9.703
NCc1cccc([NH3+])c1: N, 9.308

NCc1cccc(O)c1

[NH3+]Cc1cccc(O)c1: N, 9.588
NCc1cccc([OH2+])c1: O, 7.915

Nc1cccc(F)c1

[NH3+]c1cccc(F)c1: N, 8.904

Nc1cccc(O)c1

[NH3+]c1cccc(O)c1: N, 9.136
Nc1cccc([OH2+])c1: O, 7.891